## Vibrations, calculated (gas phase, harmonic)

### O=C(CCl)NCBr, C3H5BrClNO

Vibrational wavenumbers, cm⁻¹: 37, 60, 81, 188, 282, 340, 427, 535, 603, 634, 639, 777, 852, 938, 1005, 1147, 1205, 1246, 1268, 1294, 1316, 1460, 1476, 1562, 1763, 3110, 3135, 3174, 3216, 3621
Zero-point energy: 224 kJ/mol
Entropy at 298.15 K (vibrations below 60 cm^-1 counted as 60): 389.9 J/(mol K)
Rotational constants (GHz): 2.814, 0.581, 0.521

### O=C(CCl)NCC1CC1, C6H10ClNO

Vibrational wavenumbers, cm⁻¹: 33, 71, 75, 90, 174, 247, 303, 355, 402, 466, 509, 616, 648, 774, 783, 810, 850, 878, 939, 953, 962, 1036, 1055, 1084, 1107, 1136, 1198, 1203, 1204, 1230, 1278, 1288, 1329, 1372, 1438, 1460, 1476, 1484, 1521, 1580, 1738, 3059, 3112, 3115, 3146, 3151, 3159, 3176, 3234, 3248, 3633
Zero-point energy: 414 kJ/mol
Entropy at 298.15 K (vibrations below 60 cm^-1 counted as 60): 414.3 J/(mol K)
Rotational constants (GHz): 2.929, 0.642, 0.588

### O=C(CCl)NCF, C3H5ClFNO

Vibrational wavenumbers, cm⁻¹: 47, 86, 97, 190, 310, 411, 476, 552, 613, 660, 785, 891, 939, 1037, 1134, 1170, 1207, 1274, 1292, 1325, 1442, 1460, 1510, 1570, 1770, 3103, 3111, 3175, 3175, 3633
Zero-point energy: 230 kJ/mol
Entropy at 298.15 K (vibrations below 60 cm^-1 counted as 60): 369.4 J/(mol K)
Rotational constants (GHz): 3.741, 1.163, 0.948

### O=C(CCl)NCS, C3H6ClNOS

Vibrational wavenumbers, cm⁻¹: 43, 84, 94, 182, 265, 326, 384, 427, 500, 603, 644, 696, 770, 804, 912, 940, 1073, 1110, 1205, 1264, 1288, 1316, 1339, 1461, 1465, 1564, 1738, 2705, 3103, 3109, 3168, 3173, 3631
Zero-point energy: 248 kJ/mol
Entropy at 298.15 K (vibrations below 60 cm^-1 counted as 60): 384.2 J/(mol K)
Rotational constants (GHz): 3.523, 0.840, 0.746

### O=C(CCl)NCc1ccc(F)cc1, C9H9ClFNO

Vibrational wavenumbers, cm⁻¹: 20, 26, 59, 82, 122, 169, 228, 256, 342, 383, 416, 423, 435, 485, 500, 559, 610, 641, 650, 727, 777, 782, 834, 850, 869, 875, 939, 959, 992, 1030, 1036, 1098, 1116, 1179, 1204, 1238, 1260, 1266, 1286, 1303, 1323, 1349, 1393, 1453, 1460, 1482, 1553, 1576, 1645, 1660, 1735, 3073, 3111, 3130, 3175, 3178, 3193, 3217, 3217, 3628
Zero-point energy: 440 kJ/mol
Entropy at 298.15 K (vibrations below 60 cm^-1 counted as 60): 463.3 J/(mol K)
Rotational constants (GHz): 1.390, 0.294, 0.285

### O=C(CCl)NCc1ccccc1, C9H10ClNO

Vibrational wavenumbers, cm⁻¹: 20, 29, 55, 81, 157, 178, 243, 318, 364, 410, 425, 486, 505, 589, 618, 628, 647, 714, 768, 781, 832, 865, 875, 938, 940, 993, 1010, 1018, 1026, 1050, 1098, 1108, 1174, 1200, 1204, 1239, 1259, 1285, 1302, 1340, 1368, 1392, 1460, 1484, 1490, 1533, 1576, 1634, 1654, 1737, 3071, 3111, 3130, 3168, 3175, 3180, 3188, 3198, 3208, 3625
Zero-point energy: 461 kJ/mol
Entropy at 298.15 K (vibrations below 60 cm^-1 counted as 60): 446.9 J/(mol K)
Rotational constants (GHz): 1.526, 0.396, 0.369